**Computed enthalpies of isomers of C15H27NOS3 (isolated molecules, 298.15 K, ±1.3 kJ/mol)**

isomer: enthalpy above the lowest of these (kJ/mol)
C1CS[C@H](SC[C@H]2CSC[C@@H]2CNC2CCOCC2)C1: 0
C1CS[C@H](SC[C@@H]2CSC[C@H]2CNC2CCOCC2)C1: 5
C1CS[C@H](SC[C@@H]2CSC[C@@H]2CNC2CCOCC2)C1: 5
C1CS[C@H](SC[C@H]2CSC[C@H]2CNC2CCOCC2)C1: 11